# Geometry (computed, gas phase, Å, at the energy minimum)

33
C13H13ClN4OS
H 2.71 -0.39 -0.68
C 1.75 -0.22 1.04
C -0.03 -0.99 -1.42
N 1.43 -1.07 2.07
H -0.27 -2.29 0.26
H -2.54 -2.01 -1.57
H -0.58 -3.05 -1.30
H 4.24 0.57 1.64
H -4.74 1.44 -1.30
N 2.93 -0.38 0.31
C -0.28 0.34 1.91
H -0.19 -1.26 3.45
H 4.82 0.44 -0.03
C -1.33 -0.25 -1.29
C -2.62 1.75 -1.13
C -2.54 -0.93 -1.43
H 3.58 1.65 0.40
C 0.23 -0.74 2.61
S -1.73 1.21 2.34
C -0.16 1.94 -0.84
C 3.94 0.64 0.59
H -2.70 2.82 -0.99
C 0.07 -2.35 -0.78
C -1.38 1.13 -1.11
H 1.09 -2.69 -0.83
H 2.02 -1.84 2.33
O 0.89 -0.49 -2.04
C 0.70 0.67 0.92
N -3.74 -0.35 -1.44
Cl -0.01 3.33 -1.87
C -3.76 0.98 -1.29
H -2.56 0.64 1.46
N 0.74 1.75 0.02

Structure: CNc1[nH]cc(S)c1/N=C(/Cl)c1ccncc1C(C)=O